**Heats of reaction (computed, gas phase, 298.15 K, machine-learned potential, ±0.05 eV)**

reaction: type, ΔH (eV), Gibbs energy of reaction (eV)
- NS(=O)(=O)C(F)(F)c1sc(Cl)cc1C#Cc1cc(C=O)ccc1[N+](=O)[O-] + O ⇌ NS(=O)(=O)C(F)(F)c1sc(Cl)cc1C#Cc1cccc(C=O)c1 + O[N+](=O)[O-]: reverse of the nitration of the aromatic ring with nitric acid, 1.139, 1.071
- NS(=O)(=O)C(O)(CO)c1cc(CSc2cccnn2)ccc1Cl + Cl ⇌ NS(=O)(=O)C(O)(CO)c1cccc(CSc2cccnn2)c1 + ClCl: reverse of the chlorination of the aromatic ring, 0.994, 0.980
- NS(=O)(=O)C(O)(O)c1nc(S)nc(CC(S)Cl)n1 + Cl ⇌ NS(=O)(=O)C(O)(O)c1nc(S)nc(CCS)n1 + ClCl: reverse of the chlorination of a saturated carbon, 1.172, 1.154